**Calculated enthalpies of homolysis (isolated molecules, 298.15 K, machine-learned potential, ±2 kJ/mol)**

**COC(O)c1nnon1**

bond: radicals formed; enthalpy of homolysis (kJ/mol)
C-O: C[O] + O[CH]c1nnon1; 318.0
C-H: CO[C](O)c1nnon1 + [H]; 359.3
C-O: CO[CH]c1nnon1 + [OH]; 368.8
C-O: [CH3] + [O]C(O)c1nnon1; 369.3
C-H: [CH2]OC(O)c1nnon1 + [H]; 411.2
O-H: COC([O])c1nnon1 + [H]; 461.6
C-C: CO[CH]O + [c]1nnon1; 462.6

**C=C(C)C1CCC1c1ccco1**

C-H: C=C(C)C1CC[C]1c1ccco1 + [H]; 361.7
C-H: C=C(C)[C]1CCC1c1ccco1 + [H]; 363.0
C-H: [CH2]C(=C)C1CCC1c1ccco1 + [H]; 373.3
C-C: C=[C]C1CCC1c1ccco1 + [CH3]; 416.2
C-H: C=C(C)C1C[CH]C1c1ccco1 + [H]; 425.3
C-C: C=[C]C + [CH]1CCC1c1ccco1; 425.9
C-H: C=C(C)C1[CH]CC1c1ccco1 + [H]; 427.2
C-H: [CH]=C(C)C1CCC1c1ccco1 + [H]; 468.6
C-C: C=C(C)C1[CH]CC1 + [c]1ccco1; 483.7
C-H: C=C(C)C1CCC1c1cc[c]o1 + [H]; 500.4
C-H: C=C(C)C1CCC1c1c[c]co1 + [H]; 500.8
C-H: C=C(C)C1CCC1c1[c]cco1 + [H]; 501.7